Computed positions (bohr), a relaxed molecule. Atoms in the order of the SMILES, hydrogens last

FC[C@H](F)CCl:

Bonds of each atom but hydrogen, with their lengths:
F1: C2 2.612
C2: F1 2.612, C3 2.845, H7 2.056, H8 2.058
C3: C2 2.845, F4 2.622, C5 2.860, H9 2.063
F4: C3 2.622
C5: C3 2.860, Cl6 3.362, H10 2.048, H11 2.049
Cl6: C5 3.362

atom x y z
F1 -2.789 -0.154 -2.429
C2 -1.066 1.583 -1.514
C3 1.122 0.234 -0.295
F4 2.491 -1.017 -2.148
C5 0.349 -1.738 1.627
Cl6 -1.020 -0.236 4.305
H7 -0.394 2.717 -3.092
H8 -2.018 2.773 -0.131
H9 2.364 1.633 0.575
H10 -1.038 -3.021 0.837
H11 1.998 -2.774 2.264